Conformers, computed (gas phase, atoms numbered as in the SMILES, hydrogens last, machine-learned potential, ±0.4 kJ/mol)

**C=C[C@@H](N/C=C/C1CC1)[C@H]1CO1**

conformer: shape, ΔE (kJ/mol)
1: C1-C2-C3-N4 126°; C2-C3-N4-C5 -66°; C3-N4-C5-C6 -15°; C5-C6-C7-C8 29°; C2-C3-C10-C11 -156°, 0.0
2: C1-C2-C3-N4 117°; C2-C3-N4-C5 -65°; C3-N4-C5-C6 142°; C5-C6-C7-C8 147°; C2-C3-C10-C11 -152°, 1.2
3: C1-C2-C3-N4 116°; C2-C3-N4-C5 -63°; C3-N4-C5-C6 145°; C5-C6-C7-C8 103°; C2-C3-C10-C11 -152°, 1.7
4: C1-C2-C3-N4 142°; C2-C3-N4-C5 -76°; C3-N4-C5-C6 13°; C5-C6-C7-C8 31°; C2-C3-C10-C11 103°, 1.8
5: C1-C2-C3-N4 116°; C2-C3-N4-C5 -65°; C3-N4-C5-C6 144°; C5-C6-C7-C8 -27°; C2-C3-C10-C11 -152°, 2.6

**C=C[C@@H](N/C=C\C1CC1)[C@@H]1CO1**

1: C1-C2-C3-N4 130°; C2-C3-N4-C5 -64°; C3-N4-C5-C6 -147°; C5-C6-C7-C8 61°; C2-C3-C10-C11 -88°, 0.0
2: C1-C2-C3-N4 -12°; C2-C3-N4-C5 -73°; C3-N4-C5-C6 -148°; C5-C6-C7-C8 61°; C2-C3-C10-C11 -90°; hydrogen bond N4-H···O12 2.23 Å, 3.6
3: C1-C2-C3-N4 9°; C2-C3-N4-C5 -167°; C3-N4-C5-C6 -148°; C5-C6-C7-C8 63°; C2-C3-C10-C11 140°, 4.8
4: C1-C2-C3-N4 -124°; C2-C3-N4-C5 51°; C3-N4-C5-C6 155°; C5-C6-C7-C8 -129°; C2-C3-C10-C11 -98°, 5.7
5: C1-C2-C3-N4 115°; C2-C3-N4-C5 -65°; C3-N4-C5-C6 150°; C5-C6-C7-C8 57°; C2-C3-C10-C11 23°, 6.0

**COC(=O)/C=C(\C)Cl**

1: C1-O2-C3-O4 0°; O2-C3-C5-C6 179°, 0.0
2: C1-O2-C3-O4 -1°; O2-C3-C5-C6 -7°, 8.6

**CS(=O)(=O)[C@@H]1CC[C@@H](C2CCC2)C1**

1: C1-S2-C5-C6 -61°; C7-C8-C9-C10 -175°, 0.0
2: C1-S2-C5-C6 -62°; C7-C8-C9-C10 -172°, 3.6
3: C1-S2-C5-C6 -61°; C7-C8-C9-C10 -53°, 4.3
4: C1-S2-C5-C6 66°; C7-C8-C9-C10 -175°, 5.0
5: C1-S2-C5-C6 179°; C7-C8-C9-C10 -74°, 5.1